**Reaction enthalpies from bond strengths (calculated, isolated molecules, 298.15 K, bond dissociation enthalpies in kJ/mol, machine-learned potential, ±2 kJ/mol)**

OCN1CCN(O)CC1 + chlorine (ClCl) -> hydrogen chloride (Cl) + OCN1CCN(O)CC1Cl: ΔH -147 kJ/mol
  broken: H-C in OCN1CCN(O)CC1 393, Cl-Cl in chlorine (ClCl) 242
  formed: H-Cl in hydrogen chloride (Cl) 431, C-Cl in OCN1CCN(O)CC1Cl 351

isopropenylcyclopropane (C=C(C)C1CC1) + hydrogen bromide (Br) -> C=C(Br)C1CC1 + methane (C): ΔH 11 kJ/mol
  broken: C-C in isopropenylcyclopropane (C=C(C)C1CC1) 410, Br-H in hydrogen bromide (Br) 365
  formed: C-Br in C=C(Br)C1CC1 326, C-H in methane (C) 438

CC(CS(C)(=O)=O)[N+](=O)[O-] + methane (C) -> dimethyl sulfone (CS(C)(=O)=O) + CC(C)[N+](=O)[O-]: ΔH 3 kJ/mol
  broken: S-C in CC(CS(C)(=O)=O)[N+](=O)[O-] 298, C-H in methane (C) 438
  formed: S-C in dimethyl sulfone (CS(C)(=O)=O) 302, C-H in CC(C)[N+](=O)[O-] 431

CC(=O)C(Br)CCB(O)O + water (O) -> OCCB(O)O + CC(=O)CBr: ΔH 53 kJ/mol
  broken: C-C in CC(=O)C(Br)CCB(O)O 337, O-H in water (O) 496
  formed: C-O in OCCB(O)O 401, C-H in CC(=O)CBr 379

CC(=O)Oc1cccc(NCS)c1 + chlorine (ClCl) -> hydrogen chloride (Cl) + CC(=O)Oc1cccc(NC(S)Cl)c1: ΔH -117 kJ/mol
  broken: H-C in CC(=O)Oc1cccc(NCS)c1 378, Cl-Cl in chlorine (ClCl) 242
  formed: H-Cl in hydrogen chloride (Cl) 431, C-Cl in CC(=O)Oc1cccc(NC(S)Cl)c1 306

O=C(NCF)NCBr + ammonia (N) -> NCNC(=O)NCF + hydrogen bromide (Br): ΔH 7 kJ/mol
  broken: C-Br in O=C(NCF)NCBr 273, N-H in ammonia (N) 449
  formed: C-N in NCNC(=O)NCF 350, Br-H in hydrogen bromide (Br) 365